Calculated conformers (gas phase, atoms numbered as in the SMILES, hydrogens last, ±0.1 kcal/mol)

CC(=O)Oc1cc(S)n[nH]1

conformer: shape | relative energy (kcal/mol)
1: C1-C2-O4-C5 -180°; C2-O4-C5-C6 -180°; C6-C7-S8-H15 180°; hydrogen bond N10-H···O3 2.08 Å | 0.00
2: C1-C2-O4-C5 180°; C2-O4-C5-C6 -179°; C6-C7-S8-H15 2°; hydrogen bond N10-H···O3 2.08 Å | 0.93
3: C1-C2-O4-C5 -180°; C2-O4-C5-C6 0°; C6-C7-S8-H15 -178° | 1.51
4: C1-C2-O4-C5 179°; C2-O4-C5-C6 1°; C6-C7-S8-H15 1° | 2.17
5: C1-C2-O4-C5 0°; C2-O4-C5-C6 83°; C6-C7-S8-H15 178° | 5.66

COCO[C@H]1CCN[C@H]1C(=O)Nc1ccc(C#N)c2cccnc12

1: C1-O2-C3-O4 -68°; O2-C3-O4-C5 -71°; C3-O4-C5-C6 132°; N8-C9-C10-O11 -176°; C9-C10-N12-C13 176°; hydrogen bond N12-H···N8 2.12 Å | 0.00
2: C1-O2-C3-O4 65°; O2-C3-O4-C5 64°; C3-O4-C5-C6 82°; N8-C9-C10-O11 165°; C9-C10-N12-C13 -179° | 1.76
3: C1-O2-C3-O4 -67°; O2-C3-O4-C5 -72°; C3-O4-C5-C6 132°; N8-C9-C10-O11 163°; C9-C10-N12-C13 180° | 2.26
4: C1-O2-C3-O4 177°; O2-C3-O4-C5 -72°; C3-O4-C5-C6 148°; N8-C9-C10-O11 -160°; C9-C10-N12-C13 174° | 3.50
5: C1-O2-C3-O4 -178°; O2-C3-O4-C5 72°; C3-O4-C5-C6 107°; N8-C9-C10-O11 6°; C9-C10-N12-C13 -167°; hydrogen bond N8-H···O11 2.19 Å; hydrogen bond N12-H···N23 2.12 Å | 4.27

COCO[C@H]1CCN[C@@H]1C(=O)Nc1ccc(C#N)c2cccnc12

1: C1-O2-C3-O4 68°; O2-C3-O4-C5 179°; C3-O4-C5-C6 165°; N8-C9-C10-O11 -170°; C9-C10-N12-C13 -180°; hydrogen bond N12-H···N8 2.11 Å | 0.00
2: C1-O2-C3-O4 -67°; O2-C3-O4-C5 177°; C3-O4-C5-C6 83°; N8-C9-C10-O11 -170°; C9-C10-N12-C13 179°; hydrogen bond N12-H···N8 2.09 Å | 0.12
3: C1-O2-C3-O4 -179°; O2-C3-O4-C5 -62°; C3-O4-C5-C6 172°; N8-C9-C10-O11 -18°; C9-C10-N12-C13 176°; hydrogen bond N8-H···O11 2.15 Å | 2.12
4: C1-O2-C3-O4 65°; O2-C3-O4-C5 66°; C3-O4-C5-C6 89°; N8-C9-C10-O11 155°; C9-C10-N12-C13 -174° | 2.76
5: C1-O2-C3-O4 65°; O2-C3-O4-C5 65°; C3-O4-C5-C6 70°; N8-C9-C10-O11 -77°; C9-C10-N12-C13 -175° | 3.09